**Calculated electron affinities of radicals (gas phase, 298.15 K, from a machine-learned potential, ±0.4 kcal/mol)**

radical: anion, electron affinity (kcal/mol)
- O=C[CH]F: O=C[CH-]F, 41.9
- [O]C=O: O=C[O-], 81.7